**Reaction enthalpies from bond strengths, calculated (isolated molecules, 298.15 K, bond dissociation enthalpies in kcal/mol, ±0.5 kcal/mol)**

NC(=O)CCCC(=O)O + Br -> NC(=O)CCCBr + O=CO; broken C-C in NC(=O)CCCC(=O)O 94.4, Br-H in Br 87.2; formed C-Br in NC(=O)CCCBr 72.7, C-H in O=CO 98.4; ΔH 181.6 - 171.1 = 10.5 kcal/mol

C=CC(NCC(C)=O)C(=O)O + [H][H] -> C=CC(NCC=O)C(=O)O + C; broken C-C in C=CC(NCC(C)=O)C(=O)O 84.4, H-H in [H][H] 104.1; formed C-H in C=CC(NCC=O)C(=O)O 88.0, C-H in C 104.7; ΔH 188.5 - 192.7 = -4.2 kcal/mol

CSc1ncc(NC(C)=O)cn1 + S -> CC(=O)NS + CSc1ncccn1; broken N-C in CSc1ncc(NC(C)=O)cn1 110.3, S-H in S 90.9; formed N-S in CC(=O)NS 72.6, C-H in CSc1ncccn1 115.1; ΔH 201.2 - 187.7 = 13.5 kcal/mol

Cc1ccc(-c2ccc(N(C)C)cc2)cc1 + CCl -> Cc1ccc(C)cc1 + CN(C)c1ccc(Cl)cc1; broken C-C in Cc1ccc(-c2ccc(N(C)C)cc2)cc1 119.5, C-Cl in CCl 83.6; formed C-C in Cc1ccc(C)cc1 103.2, C-Cl in CN(C)c1ccc(Cl)cc1 98.0; ΔH 203.1 - 201.2 = 1.9 kcal/mol